Computed forces (±0.2 kcal/mol/Å), one bond to hydrogen stretched or pressed. Atoms in the order of the SMILES, hydrogens last

molecule,bond,relaxed length (Å),length (Å),"force on H, away from its neighbour (kcal/mol/Å)",energy above the relaxed shape (kcal/mol)
C=CC/C(O)=C\c1ccc(N)cc1,N11–H23,1.007,0.887,188.4,9.9
CC#CCO/C=C/S,C7–H15,1.079,0.948,156.5,8.9